Computed proton affinities (isolated molecules, 298.15 K, machine-learned potential, ±0.5 kcal/mol):

C#Cc1cc(O)nc(C(N)=O)n1

ion formed: atom | proton affinity (kcal/mol)
C#Cc1cc(O)nc(C(N)=O)[nH+]1: N | 222.7
C#Cc1cc(O)nc(C(N)=[OH+])n1: O | 217.9
C#Cc1cc(O)[nH+]c(C(N)=O)n1: N | 216.4
C#Cc1cc([OH2+])nc(C(N)=O)n1: O | 165.4

C=CS(=O)(=O)CCP(C)C

C=CS(=O)(=O)CC[PH+](C)C: P | 231.4

O=Cc1ccc([N+](=O)[O-])nn1

O=Cc1ccc([N+](=O)[O-])[nH+]n1: N | 199.2
O=Cc1ccc([N+](=O)[O-])n[nH+]1: N | 199.2
O=[N+]([O-])c1ccc(C=[OH+])nn1: O | 180.9

CCS(=O)(=O)NCC1CC1

CCS(=O)(=[OH+])NCC1CC1: O | 198.3

O=C(c1ccncc1)C1CO1

O=C(c1cc[nH+]cc1)C1CO1: N | 221.4
[OH+]=C(c1ccncc1)C1CO1: O | 200.7
O=C(c1ccncc1)C1C[OH+]1: O | 193.2

Cc1nc(P(C)C(CN)C(F)F)cc(NO)c1C(O)P(C)C

Cc1[nH+]c(P(C)C(CN)C(F)F)cc(NO)c1C(O)P(C)C: N | 248.6
Cc1nc([PH+](C)C(CN)C(F)F)cc(NO)c1C(O)P(C)C: P | 236.2
Cc1nc(P(C)C(CN)C(F)F)cc(NO)c1C(O)[PH+](C)C: P | 225.7
Cc1nc(P(C)C(CN)C(F)F)cc([NH2+]O)c1C(O)P(C)C: N | 221.2
Cc1nc(P(C)C(CN)C(F)F)cc(NO)c1C([OH2+])P(C)C: O | 203.2

CC(=O)NCC(=O)N(C)CCO

CC(=O)NCC(=[OH+])N(C)CCO: O | 228.9
CC(=[OH+])NCC(=O)N(C)CCO: O | 219.6

CSC1CC([N+](=O)[O-])CCC1=O

CSC1CC([N+](=O)[O-])CCC1=[OH+]: O | 201.1
C[SH+]C1CC([N+](=O)[O-])CCC1=O: S | 199.4

O=C(O)c1cnccc1Cl

O=C(O)c1c[nH+]ccc1Cl: N | 215.7
OC(=[OH+])c1cnccc1Cl: O | 196.0

CN(C)c1nc(Cl)cs1

CN(C)c1[nH+]c(Cl)cs1: N | 223.5
C[NH+](C)c1nc(Cl)cs1: N | 208.6

O=C(NC(C1CC1)[N+](=O)[O-])c1ccccc1

O=[N+]([O-])C(NC(=[OH+])c1ccccc1)C1CC1: O | 211.9